## Reaction enthalpies from bond strengths (calculated, gas phase, 298.15 K, bond dissociation enthalpies in kJ/mol, ±2 kJ/mol)

CSSCCO + C (methane) -> CSSC (dimethyl disulfide) + CCO (ethanol)
Broken: S-C in CSSCCO 253.8, C-H in C (methane) 438.0
Formed: S-C in CSSC (dimethyl disulfide) 244.2, C-H in CCO (ethanol) 426.3
ΔH = 691.8 - 670.5 = 21.3 kJ/mol

CC1CCCC(S)C1 + OO (hydrogen peroxide) -> CC1CCC(O)C(S)C1 + O (water)
Broken: C-H in CC1CCCC(S)C1 413.3, O-O in OO (hydrogen peroxide) 209.5
Formed: C-O in CC1CCC(O)C(S)C1 401.2, H-O in O (water) 496.4
ΔH = 622.8 - 897.6 = -274.8 kJ/mol